# Bonds broken and formed, calculated (isolated molecules, 298.15 K, bond dissociation enthalpies in kJ/mol, ±2 kJ/mol)

Cc1ccc(CC#CC(C)C)cc1 + ClCl -> Cc1ccc(CC#CC(C)CCl)cc1 + Cl; broken C-H in Cc1ccc(CC#CC(C)C)cc1 431.4, Cl-Cl in ClCl 242.0; formed C-Cl in Cc1ccc(CC#CC(C)CCl)cc1 359.9, H-Cl in Cl 431.1; ΔH 673.4 - 791.0 = -117.6 kJ/mol

CSc1cccc(OCC#N)c1 + CCl -> CSC + N#CCOc1cccc(Cl)c1; broken S-C in CSc1cccc(OCC#N)c1 363.0, C-Cl in CCl 349.7; formed S-C in CSC 304.5, C-Cl in N#CCOc1cccc(Cl)c1 404.2; ΔH 712.7 - 708.7 = 4.0 kJ/mol